Calculated geometry and vibrations (isolated molecules, Å, at the energy minimum):

O=[N+]([O-])c1ccc(/C=C/C=C/O)cc1, C10H9NO3:

Frequencies (harmonic, cm-1): 16, 55, 64, 72, 108, 188, 198, 236, 293, 295, 354, 417, 428, 441, 463, 510, 531, 593, 642, 682, 697, 762, 823, 837, 842, 858, 878, 887, 939, 982, 993, 999, 1031, 1122, 1130, 1135, 1180, 1200, 1218, 1243, 1308, 1325, 1342, 1346, 1355, 1384, 1411, 1448, 1535, 1579, 1642, 1646, 1672, 1703, 3146, 3148, 3158, 3188, 3202, 3206, 3236, 3236, 3822
Zero-point energy: 4.735 eV
Entropy at 298.15 K (vibrations below 60 cm^-1 counted as 60): 473.3 J/(mol K)
Rotational constants (GHz): 3.176, 0.210, 0.197

23
C10H9NO3
O 1.95 2.15 -4.94
N -1.51 -2.39 3.65
C 1.12 1.69 -2.73
H 1.87 3.06 -4.64
H 1.63 0.28 -4.24
C -0.55 -2.08 1.42
C -1.05 -1.51 2.58
C -1.13 -0.14 2.75
H -1.53 0.26 3.67
H -0.74 1.75 1.84
H 0.28 -1.69 -0.50
H 1.06 2.75 -2.48
H 0.79 -0.31 -2.02
C -0.69 0.68 1.72
O -1.96 -1.87 4.67
C 0.25 1.07 -0.52
C -0.12 -1.25 0.40
O -1.43 -3.60 3.48
C 0.71 0.73 -1.74
C 1.55 1.32 -3.94
H 0.19 2.12 -0.27
C -0.18 0.15 0.53
H -0.50 -3.16 1.33

O=[N+]([O-])c1ccc(/C=C/C=C\O)cc1, C10H9NO3:

Frequencies (harmonic, cm-1): 16, 55, 65, 68, 141, 166, 171, 261, 273, 275, 325, 398, 416, 461, 473, 533, 537, 639, 670, 698, 709, 758, 776, 840, 842, 853, 879, 891, 924, 982, 994, 1001, 1031, 1038, 1123, 1134, 1161, 1201, 1228, 1244, 1290, 1313, 1324, 1344, 1354, 1384, 1433, 1461, 1535, 1579, 1642, 1646, 1670, 1713, 3145, 3181, 3186, 3189, 3205, 3206, 3236, 3236, 3882
Zero-point energy: 4.737 eV
Entropy at 298.15 K (vibrations below 60 cm^-1 counted as 60): 474.1 J/(mol K)
Rotational constants (GHz): 2.450, 0.235, 0.214

23
C10H9NO3
C -2.30 2.30 -1.16
O -2.11 4.12 0.33
O 3.17 -4.24 0.83
H 2.34 -0.75 2.26
C -2.67 3.53 -0.76
C 1.99 -2.27 0.80
C 0.81 -0.19 0.85
C 1.28 -2.69 -0.32
C -0.93 0.28 -0.90
H -0.23 -2.14 -1.73
H -2.49 4.99 0.45
C 1.76 -1.04 1.39
C 0.33 -1.83 -0.85
O 3.60 -2.78 2.37
C -1.30 1.51 -0.49
H -2.79 1.90 -2.04
C 0.08 -0.57 -0.29
H 0.64 0.77 1.31
H 1.48 -3.65 -0.75
H -1.42 -0.13 -1.78
N 2.99 -3.16 1.37
H -3.42 4.10 -1.29
H -0.83 1.95 0.38

CS[C@H]1C[C@H](C(F)F)[C@@H]([N+](=O)[O-])CNO1, C7H12F2N2O3S:

Frequencies (harmonic, cm-1): 38, 53, 66, 80, 106, 127, 143, 149, 176, 208, 257, 266, 299, 305, 360, 386, 450, 471, 495, 521, 580, 654, 671, 700, 738, 744, 808, 832, 852, 879, 909, 947, 984, 986, 1002, 1021, 1061, 1091, 1108, 1130, 1152, 1162, 1198, 1227, 1265, 1294, 1316, 1328, 1352, 1356, 1372, 1385, 1392, 1403, 1410, 1421, 1452, 1463, 1475, 1476, 1493, 1497, 1609, 3051, 3052, 3067, 3071, 3073, 3106, 3114, 3118, 3140, 3145, 3160, 3465
Zero-point energy: 5.685 eV
Entropy at 298.15 K (vibrations below 60 cm^-1 counted as 60): 515.9 J/(mol K)
Rotational constants (GHz): 0.668, 0.440, 0.335

27
C7H12F2N2O3S
H 1.76 -0.75 -1.80
C 0.93 -0.73 -1.09
H -3.40 2.49 -0.02
H 0.14 0.65 1.75
H -2.91 1.78 1.55
H 1.07 -1.54 2.32
N 2.65 -0.38 0.59
S -1.01 2.57 0.31
H -2.91 3.54 1.33
O 2.55 0.36 1.56
F 0.45 -2.90 -1.83
H 1.92 -2.24 0.06
N -0.37 -0.22 1.68
C -2.74 2.59 0.84
H 0.37 1.13 -2.01
O 3.63 -0.45 -0.14
O -1.30 -0.09 0.60
H -0.14 -2.21 1.24
H 1.17 1.31 -0.47
C 1.47 -1.26 0.24
C -0.11 -1.67 -1.66
C -0.95 0.89 -0.36
C 0.43 0.72 -1.01
C 0.50 -1.35 1.40
H -1.74 0.78 -1.10
F -0.48 -1.23 -2.89
H -1.00 -1.79 -1.06

CS[C@H]1C[C@@H](C(F)F)[C@H]([N+](=O)[O-])CNO1, C7H12F2N2O3S:

Frequencies (harmonic, cm-1): 36, 52, 62, 71, 96, 114, 147, 151, 173, 196, 221, 268, 296, 310, 336, 380, 423, 436, 529, 546, 564, 619, 704, 721, 741, 768, 795, 843, 856, 932, 936, 954, 975, 979, 988, 1046, 1073, 1086, 1110, 1123, 1149, 1175, 1183, 1223, 1261, 1290, 1306, 1321, 1339, 1355, 1366, 1389, 1395, 1398, 1413, 1419, 1442, 1475, 1477, 1489, 1490, 1493, 1610, 3028, 3048, 3066, 3073, 3086, 3098, 3118, 3126, 3130, 3138, 3152, 3523
Zero-point energy: 5.685 eV
Entropy at 298.15 K (vibrations below 60 cm^-1 counted as 60): 521.8 J/(mol K)
Rotational constants (GHz): 0.835, 0.345, 0.276

27
C7H12F2N2O3S
H -1.31 -1.73 0.53
H -1.86 0.50 1.11
H 1.05 2.08 -0.25
H 0.48 -3.66 1.91
N 1.68 -0.58 0.29
H 2.49 -1.17 0.38
O 1.58 2.92 -2.40
N 0.86 1.94 -2.31
C -0.69 0.87 -0.67
H -0.19 0.95 1.44
F -1.39 3.01 0.01
C -1.64 2.03 -0.89
H -0.18 -3.68 3.56
C -0.50 -1.12 0.92
C -0.32 -3.30 2.55
H 2.78 0.61 -1.00
C 0.75 1.31 -0.95
C -0.83 0.36 0.78
F -2.92 1.61 -0.69
S -0.28 -1.50 2.66
H 1.62 -0.46 -1.83
H -1.28 -3.64 2.18
O 0.27 1.41 -3.23
H -1.59 2.46 -1.89
C 1.78 0.18 -0.95
H -0.97 0.09 -1.38
O 0.61 -1.51 0.11